Geometry (computed, gas phase, Å, at the energy minimum)

C#CC[C@@H]1CC[C@@H]1CN, C8H13N:

Rotational constants (GHz): 2.463, 1.087, 0.827

22
C8H13N
H 0.959 -0.671 1.884
C 1.031 0.363 1.545
C -0.259 0.809 0.824
H -3.516 0.200 0.556
H 2.161 -1.948 -3.921
C 0.860 -1.375 -2.155
H 2.251 1.445 0.077
H 2.486 -0.306 -0.064
C -1.576 0.190 1.225
N -2.625 0.596 0.290
H -1.498 -0.898 1.189
C 1.772 0.475 0.193
H -1.014 -1.007 -1.283
H -2.738 1.602 0.314
H 0.191 -1.705 -0.209
H 0.261 1.128 -1.343
C 0.404 0.423 -0.527
H -1.786 0.457 2.268
H -0.344 1.898 0.871
C 1.556 -1.674 -3.093
C 0.042 -0.978 -1.011
H 1.386 0.976 2.371

C#CC[C@@H]1CC[C@H]1CN, C8H13N:

Rotational constants (GHz): 1.990, 1.295, 0.972

22
C8H13N
C 0.404 -1.148 -1.619
C -0.084 -0.331 1.828
H 1.673 -0.295 0.613
H 1.731 2.191 0.750
C -2.550 0.681 1.955
C -1.437 0.216 1.913
C 0.833 1.699 0.382
H 0.154 2.121 -1.742
H 0.042 -1.000 -2.645
N -0.130 -2.349 -0.974
C 0.690 0.181 0.620
H 1.706 1.274 -1.584
H 1.490 -1.253 -1.674
C 0.071 0.066 -0.788
H 0.455 -0.081 2.744
H -1.141 -2.301 -0.947
H -3.531 1.083 2.008
H 0.104 -3.174 -1.510
H -1.014 0.188 -0.714
C 0.723 1.422 -1.135
H -0.046 2.229 0.747
H -0.144 -1.419 1.770

C#CC[C@@H]1CC[C@@H]1F, C7H9F:

Rotational constants (GHz): 3.980, 1.360, 1.178

17
C7H9F
H -1.220 0.066 1.845
C -1.989 0.702 -0.108
C 0.124 0.419 0.152
H 0.756 -1.418 1.053
H 1.734 -0.026 1.496
C -1.028 0.834 1.098
H -0.780 -0.084 -1.878
H 0.566 1.301 -0.314
H 3.626 -1.345 -2.047
H -0.953 1.802 1.585
H -2.953 0.226 0.049
C 1.212 -0.506 0.667
F -1.157 -1.502 -0.515
H -2.125 1.649 -0.628
C 2.943 -1.107 -1.271
C -0.932 -0.161 -0.804
C 2.173 -0.850 -0.380

C#CC[C@@H]1CC[C@@H]1OC, C8H12O:

Rotational constants (GHz): 2.682, 1.077, 0.842

21
C8H12O
O 0.510 -1.732 0.844
C 1.059 -0.633 0.173
H 2.129 -1.098 -1.750
C 0.776 0.711 -1.463
H 0.388 -1.438 -1.716
H 0.055 -2.420 2.691
C 0.186 0.636 -0.034
C 0.540 -1.556 2.245
H 0.387 1.483 0.621
H -1.508 -0.535 -0.678
H 0.083 0.988 -2.254
H -1.629 0.032 0.969
H 1.569 -1.490 2.608
H 2.023 -0.359 0.618
C -2.716 2.427 -0.861
H 1.647 1.361 -1.509
C -1.306 0.321 -0.032
H -3.276 3.266 -1.191
C 1.172 -0.781 -1.344
C -2.095 1.466 -0.483
H 0.006 -0.650 2.546

C#CC[C@@H]1CC[C@H]1OC, C8H12O:

Rotational constants (GHz): 2.455, 1.069, 0.932

21
C8H12O
C 0.134 0.286 -2.088
C 1.724 0.429 0.047
C 0.325 -1.157 -2.233
H -3.051 0.742 2.183
H 0.624 -3.396 -2.420
H 2.082 -0.553 -0.256
H -2.392 -0.855 1.760
C 0.923 0.357 1.369
H 0.880 1.329 1.859
H -0.515 -0.916 0.324
C -0.338 0.152 0.502
C -2.141 0.189 1.969
O -1.530 0.797 0.852
C 0.405 0.783 -0.675
H 0.241 1.861 -0.633
H 0.791 0.801 -2.792
C 0.488 -2.348 -2.323
H -0.890 0.539 -2.367
H 2.537 1.148 -0.014
H 1.189 -0.413 2.089
H -1.487 0.223 2.845

C#CC[C@@H]1CC[C@@H]1P(C)C, C9H15P:

Rotational constants (GHz): 1.453, 0.939, 0.641

25
C9H15P
P -0.226 1.225 0.840
H -0.821 -1.137 0.708
H -1.336 2.050 2.829
C 2.398 -1.138 -0.843
C 1.466 -0.259 -1.546
H -2.611 -0.956 -0.990
C 3.140 -1.887 -0.257
H -1.387 -0.265 -3.071
H 3.799 -2.541 0.256
H 2.010 0.367 1.318
C 0.011 -0.654 -1.338
H -0.781 1.174 -2.220
C -0.747 -0.323 -0.017
H -2.643 0.778 -0.624
H -0.100 -1.721 -1.536
C -1.563 1.274 2.099
C 1.124 0.587 1.909
H -2.515 1.523 1.632
H 1.619 0.775 -1.228
H -1.660 0.318 2.619
H 1.382 1.353 2.641
C -1.068 0.128 -2.109
H 1.690 -0.293 -2.615
H 0.822 -0.320 2.436
C -2.002 -0.059 -0.896